# Heats of reaction (calculated, isolated molecules, 298.15 K, ±0.6 kcal/mol)

reaction	type	heat of reaction (kcal/mol)	ΔG (kcal/mol)
N#CCC(Cl)CCCO + C -> CCCCO + N#CCCCl	exchange of groups with methane	7.2	4.2
N#CCC(Cl)CCCO -> N#CC=CCCCO + Cl	loss of hydrogen chloride	13.6	2.2
N#CCC(Cl)CCCO -> N#CCC=CCCO + Cl	loss of hydrogen chloride	14.4	3.2
N#CCC(Cl)CCCO + O -> NC(=O)CC(Cl)CCCO	addition of water to the C≡N bond	-18.2	-7.2
O=C(O)C1CC(=O)N(C(F)(F)F)C1 + ClCl -> O=C(O)C1CC(=O)N(C(F)(F)F)C1Cl + Cl	chlorination of a saturated carbon	-29.9	-28.9
O=C(O)C1CC(=O)N(C(F)(F)F)C1 + CN -> CNC(=O)C1CC(=O)N(C(F)(F)F)C1 + O	condensation of the acid with methylamine	-7.8	-7.1
O=C(O)C1CC(=O)N(C(F)(F)F)C1 + ClCl -> O=C1CC(Cl)(C(=O)O)CN1C(F)(F)F + Cl	chlorination of a saturated carbon	-25.7	-24.8
O=C(O)C1CC(=O)N(C(F)(F)F)C1 + C -> CC1CC(=O)N(C(F)(F)F)C1 + O=CO	exchange of groups with methane	6.7	4.9
O=[N+]([O-])CC#CCC(F)(F)F + C -> C#CCC(F)(F)F + CC[N+](=O)[O-]	exchange of groups with methane	0.8	-1.0
O=[N+]([O-])CC#CCC(F)(F)F + ClCl -> O=[N+]([O-])CC#CC(Cl)C(F)(F)F + Cl	chlorination of a saturated carbon	-21.0	-20.3
O=[N+]([O-])CC#CCC(F)(F)F + C -> CCC#CC[N+](=O)[O-] + FC(F)F	exchange of groups with methane	6.4	4.4
O=[N+]([O-])CC#CCC(F)(F)F + [H][H] -> O=[N+]([O-])CC=CCC(F)(F)F	hydrogenation of the C#C bond to C=C	-44.6	-35.4
CN(C)c1csc(CN)n1 + O[N+](=O)[O-] -> CN(C)c1nc(CN)sc1[N+](=O)[O-] + O	nitration of the aromatic ring with nitric acid	-24.1	-22.9
CN(C)c1csc(CN)n1 + C -> CN + Cc1nc(N(C)C)cs1	exchange of groups with methane	4.5	1.9
CN(C)c1csc(CN)n1 + ClCl -> CN(C)c1nc(CN)sc1Cl + Cl	chlorination of the aromatic ring	-21.6	-21.4
CN(C)c1csc(CN)n1 + ClCl -> CN(C)c1csc(C(N)Cl)n1 + Cl	chlorination of a saturated carbon	-32.8	-32.1
Fc1ncccc1Br + O[N+](=O)[O-] -> O=[N+]([O-])c1cnc(F)c(Br)c1 + O	nitration of the aromatic ring with nitric acid	-26.2	-24.9
Fc1ncccc1Br + ClCl -> Fc1nc(Cl)ccc1Br + Cl	chlorination of the aromatic ring	-29.1	-28.6
Fc1ncccc1Br + Cl -> Fc1ncccc1Cl + Br	exchange of bromine for chlorine	1.3	1.3
Fc1ncccc1Br + ClCl -> Fc1nccc(Cl)c1Br + Cl	chlorination of the aromatic ring	-26.9	-26.4
CC(=O)Oc1cc(Cl)n[nH]1 + O[N+](=O)[O-] -> CC(=O)Oc1[nH]nc(Cl)c1[N+](=O)[O-] + O	nitration of the aromatic ring with nitric acid	-22.2	-20.7
CC(=O)Oc1cc(Cl)n[nH]1 + ClCl -> O=C(CCl)Oc1cc(Cl)n[nH]1 + Cl	chlorination of a saturated carbon	-21.6	-20.7
CC(=O)Oc1cc(Cl)n[nH]1 + O -> CC(=O)O + Oc1cc(Cl)n[nH]1	hydrolysis of the C(=O)-O bond	-1.2	-2.8
CC(=O)Oc1cc(Cl)n[nH]1 + ClCl -> CC(=O)Oc1[nH]nc(Cl)c1Cl + Cl	chlorination of the aromatic ring	-24.3	-23.8
N#CC(O)C(=O)OCCl + C -> C#N + CC(O)C(=O)OCCl	exchange of groups with methane	-0.5	-0.9
N#CC(O)C(=O)OCCl + ClCl -> N#CC(O)(Cl)C(=O)OCCl + Cl	chlorination of a saturated carbon	-25.3	-24.3
N#CC(O)C(=O)OCCl + C -> CC(=O)OCCl + N#CCO	exchange of groups with methane	1.5	-1.7
N#CC(O)C(=O)OCCl + ClCl -> N#CC(O)C(=O)OC(Cl)Cl + Cl	chlorination of a saturated carbon	-23.7	-23.1
CP(C)c1[nH]ncc1N + O[N+](=O)[O-] -> CP(C)c1[nH]nc([N+](=O)[O-])c1N + O	nitration of the aromatic ring with nitric acid	-30.3	-28.5
CP(C)c1[nH]ncc1N + ClCl -> CP(C)c1[nH]nc(Cl)c1N + Cl	chlorination of the aromatic ring	-29.2	-28.8
CP(C)c1[nH]ncc1N + ClCl -> CP(CCl)c1[nH]ncc1N + Cl	chlorination of a saturated carbon	-28.0	-27.1
CC(=O)N(C)CB(O)O + O -> CC(=O)O + CNCB(O)O	hydrolysis of the C(=O)-N bond	7.4	5.5
CC(=O)N(C)CB(O)O + C -> CC + CN(C=O)CB(O)O	exchange of groups with methane	6.7	6.1
CC(=O)N(C)CB(O)O + ClCl -> CC(=O)N(CCl)CB(O)O + Cl	chlorination of a saturated carbon	-30.5	-29.6
CC(=O)N(C)CB(O)O + ClCl -> CN(CB(O)O)C(=O)CCl + Cl	chlorination of a saturated carbon	-24.4	-23.5
CSC(=O)CO + ClCl -> O=C(CO)SCCl + Cl	chlorination of a saturated carbon	-24.5	-23.7
CSC(=O)CO + OO -> CS(=O)C(=O)CO + O	oxidation of the sulfur atom with hydrogen peroxide	-41.2	-39.0
CSC(=O)CO + C -> CO + CSC(C)=O	exchange of groups with methane	5.1	2.6
CSC(=O)CO -> CSC(=O)C=O + [H][H]	loss of hydrogen from the alcohol	26.0	17.3
CC(=O)ONCCN + ClCl -> NCCNOC(=O)CCl + Cl	chlorination of a saturated carbon	-21.8	-21.5
CC(=O)ONCCN + C -> CC + NCCNOC=O	exchange of groups with methane	10.8	10.6
CC(=O)ONCCN + ClCl -> CC(=O)ONCC(N)Cl + Cl	chlorination of a saturated carbon	-32.7	-32.1
O=[N+]([O-])CNCc1ccccc1 + O[N+](=O)[O-] -> O=[N+]([O-])CNCc1cccc([N+](=O)[O-])c1 + O	nitration of the aromatic ring with nitric acid	-29.7	-28.1
O=[N+]([O-])CNCc1ccccc1 + ClCl -> O=[N+]([O-])C(Cl)NCc1ccccc1 + Cl	chlorination of a saturated carbon	-26.2	-25.6
O=[N+]([O-])CNCc1ccccc1 + C -> CNC[N+](=O)[O-] + Cc1ccccc1	exchange of groups with methane	4.2	0.8
O=[N+]([O-])CNCc1ccccc1 + ClCl -> O=[N+]([O-])CNC(Cl)c1ccccc1 + Cl	chlorination of a saturated carbon	-29.6	-28.9